# Computed reaction energies (isolated molecules, 298.15 K, ±3 kJ/mol)

reaction: type; ΔH (kJ/mol)
C=CCNC=CC(C)=O + O ⇌ C=CCNC(O)CC(C)=O: addition of water to the C=C bond; -0.3
C=CCNC=CC(C)=O + C ⇌ C=CCNC=CC=O + CC: exchange of groups with methane; 37.7
C=CCNC=CC(C)=O + CN ⇌ C=CCNC=CC(C)=NC + O: imine formation with methylamine; 25.8
C=CCNC=CC(C)=O + O ⇌ CC(=O)C=CNCCCO: addition of water to the C=C bond; -39.3